# Conformers (computed, isolated molecules, atoms numbered as in the SMILES, hydrogens last, ±0.4 kJ/mol)

## Cc1cc(/C=N\O)c(F)nc1OC/C=C\N

| conformer | shape | energy above the lowest (kJ/mol) |
| --- | --- | --- |
| 1 | C3-C4-C5-N6 2°; C5-N6-O7-H22 180°; N10-C11-O12-C13 -7°; C11-O12-C13-C14 -79°; O12-C13-C14-C15 111°; hydrogen bond N16-H···N10 2.19 Å | 0.00 |
| 2 | C3-C4-C5-N6 3°; C5-N6-O7-H22 180°; N10-C11-O12-C13 8°; C11-O12-C13-C14 73°; O12-C13-C14-C15 61° | 10.38 |
| 3 | C3-C4-C5-N6 130°; C5-N6-O7-H22 -179°; N10-C11-O12-C13 6°; C11-O12-C13-C14 80°; O12-C13-C14-C15 -110°; hydrogen bond N16-H···N10 2.17 Å | 12.41 |
| 4 | C3-C4-C5-N6 -3°; C5-N6-O7-H22 -180°; N10-C11-O12-C13 1°; C11-O12-C13-C14 177°; O12-C13-C14-C15 62° | 12.82 |

## Cc1cc(/C=N/O)cc(CC2(C(C)(C)CC#N)CCCCCC2)c1

| conformer | shape | energy above the lowest (kJ/mol) |
| --- | --- | --- |
| 1 | C3-C4-C5-N6 177°; C5-N6-O7-H30 180°; C8-C9-C10-C11 89°; C9-C10-C11-C12 -165°; C10-C11-C12-C13 -166° | 0.00 |
| 2 | C3-C4-C5-N6 0°; C5-N6-O7-H30 180°; C8-C9-C10-C11 90°; C9-C10-C11-C12 164°; C10-C11-C12-C13 -75° | 0.76 |
| 3 | C3-C4-C5-N6 1°; C5-N6-O7-H30 179°; C8-C9-C10-C11 89°; C9-C10-C11-C12 -162°; C10-C11-C12-C13 -40° | 2.03 |
| 4 | C3-C4-C5-N6 -1°; C5-N6-O7-H30 180°; C8-C9-C10-C11 90°; C9-C10-C11-C12 -165°; C10-C11-C12-C13 75° | 3.05 |
| 5 | C3-C4-C5-N6 176°; C5-N6-O7-H30 -180°; C8-C9-C10-C11 73°; C9-C10-C11-C12 64°; C10-C11-C12-C13 -77° | 4.65 |

## Cc1cc(/C=N/c2c[nH]c(COC=O)c2/C=N/O)n[nH]1

| conformer | shape | energy above the lowest (kJ/mol) |
| --- | --- | --- |
| 1 | C3-C4-C5-N6 0°; C5-N6-C7-C8 31°; N9-C10-C11-O12 -77°; C10-C11-O12-C13 79°; C11-O12-C13-O14 -2°; hydrogen bond N9-H···O14 2.13 Å | 0.00 |
| 2 | C3-C4-C5-N6 1°; C5-N6-C7-C8 -146°; N9-C10-C11-O12 -71°; C10-C11-O12-C13 80°; C11-O12-C13-O14 -3°; hydrogen bond N9-H···O14 2.11 Å | 5.52 |
| 3 | C3-C4-C5-N6 0°; C5-N6-C7-C8 -30°; N9-C10-C11-O12 -7°; C10-C11-O12-C13 179°; C11-O12-C13-O14 0° | 11.78 |
| 4 | C3-C4-C5-N6 1°; C5-N6-C7-C8 -139°; N9-C10-C11-O12 -79°; C10-C11-O12-C13 79°; C11-O12-C13-O14 -2°; hydrogen bond N9-H···O14 2.18 Å | 14.20 |
| 5 | C3-C4-C5-N6 1°; C5-N6-C7-C8 31°; N9-C10-C11-O12 92°; C10-C11-O12-C13 172°; C11-O12-C13-O14 2° | 16.00 |

## Cc1cc(/C=N/c2c[nH]c(COC=O)c2/C=N\O)n[nH]1

| conformer | shape | energy above the lowest (kJ/mol) |
| --- | --- | --- |
| 1 | C3-C4-C5-N6 0°; C5-N6-C7-C8 32°; N9-C10-C11-O12 75°; C10-C11-O12-C13 -80°; C11-O12-C13-O14 3°; hydrogen bond N9-H···O14 2.11 Å | 0.00 |
| 2 | C3-C4-C5-N6 1°; C5-N6-C7-C8 30°; N9-C10-C11-O12 80°; C10-C11-O12-C13 -78°; C11-O12-C13-O14 3°; hydrogen bond N9-H···O14 2.10 Å | 0.75 |
| 3 | C3-C4-C5-N6 -1°; C5-N6-C7-C8 -34°; N9-C10-C11-O12 -21°; C10-C11-O12-C13 180°; C11-O12-C13-O14 1° | 9.74 |
| 4 | C3-C4-C5-N6 1°; C5-N6-C7-C8 -32°; N9-C10-C11-O12 76°; C10-C11-O12-C13 165°; C11-O12-C13-O14 1° | 14.70 |

## Cc1cc(/C=N\c2c[nH]c(COC=O)c2/C=N\O)n[nH]1

| conformer | shape | energy above the lowest (kJ/mol) |
| --- | --- | --- |
| 1 | C3-C4-C5-N6 -4°; C5-N6-C7-C8 116°; N9-C10-C11-O12 -78°; C10-C11-O12-C13 78°; C11-O12-C13-O14 -3°; hydrogen bond N9-H···O14 2.12 Å | 0.00 |
| 2 | C3-C4-C5-N6 -3°; C5-N6-C7-C8 107°; N9-C10-C11-O12 -73°; C10-C11-O12-C13 81°; C11-O12-C13-O14 -3°; hydrogen bond N9-H···O14 2.14 Å | 4.57 |
| 3 | C3-C4-C5-N6 5°; C5-N6-C7-C8 -119°; N9-C10-C11-O12 -23°; C10-C11-O12-C13 180°; C11-O12-C13-O14 1° | 11.07 |
| 4 | C3-C4-C5-N6 -9°; C5-N6-C7-C8 123°; N9-C10-C11-O12 124°; C10-C11-O12-C13 155°; C11-O12-C13-O14 4° | 16.60 |

## Cc1cc(C=O)cc(C)c1S(N)(=O)=O

| conformer | shape | energy above the lowest (kJ/mol) |
| --- | --- | --- |
| 1 | C3-C4-C5-O6 0°; C8-C10-S11-N12 -126°; C10-S11-N12-H24 -118° | 0.00 |
| 2 | C3-C4-C5-O6 0°; C8-C10-S11-N12 79°; C10-S11-N12-H24 67° | 4.15 |